## Calculated conformers (gas phase, atoms numbered as in the SMILES, hydrogens last, ±0.4 kJ/mol)

### CC(=O)CCO[SiH2]C(F)(F)F

| conformer | shape | ΔE (kJ/mol) |
| --- | --- | --- |
| 1 | C1-C2-C4-C5 168°; C2-C4-C5-O6 -68°; C4-C5-O6-Si7 133°; C5-O6-Si7-C8 84°; O6-Si7-C8-F9 -57° | 0.0 |
| 2 | C1-C2-C4-C5 171°; C2-C4-C5-O6 178°; C4-C5-O6-Si7 107°; C5-O6-Si7-C8 -69°; O6-Si7-C8-F9 -179° | 3.5 |
| 3 | C1-C2-C4-C5 178°; C2-C4-C5-O6 -180°; C4-C5-O6-Si7 -170°; C5-O6-Si7-C8 -69°; O6-Si7-C8-F9 179° | 5.4 |
| 4 | C1-C2-C4-C5 158°; C2-C4-C5-O6 -70°; C4-C5-O6-Si7 161°; C5-O6-Si7-C8 -69°; O6-Si7-C8-F9 -59° | 6.4 |
| 5 | C1-C2-C4-C5 -42°; C2-C4-C5-O6 -57°; C4-C5-O6-Si7 -173°; C5-O6-Si7-C8 -66°; O6-Si7-C8-F9 -58° | 7.6 |

### CC(=O)CCO[SiH2][C@@H]1CO1

| conformer | shape | ΔE (kJ/mol) |
| --- | --- | --- |
| 1 | C1-C2-C4-C5 -160°; C2-C4-C5-O6 71°; C4-C5-O6-Si7 -131°; C5-O6-Si7-C8 77°; O6-Si7-C8-C9 -107° | 0.0 |
| 2 | C1-C2-C4-C5 165°; C2-C4-C5-O6 -73°; C4-C5-O6-Si7 103°; C5-O6-Si7-C8 37°; O6-Si7-C8-C9 -107° | 0.0 |
| 3 | C1-C2-C4-C5 113°; C2-C4-C5-O6 -62°; C4-C5-O6-Si7 -178°; C5-O6-Si7-C8 -55°; O6-Si7-C8-C9 138° | 2.3 |
| 4 | C1-C2-C4-C5 177°; C2-C4-C5-O6 177°; C4-C5-O6-Si7 178°; C5-O6-Si7-C8 -66°; O6-Si7-C8-C9 136° | 4.0 |
| 5 | C1-C2-C4-C5 -177°; C2-C4-C5-O6 -178°; C4-C5-O6-Si7 -178°; C5-O6-Si7-C8 80°; O6-Si7-C8-C9 22° | 4.4 |

### CC(=O)CCO[SiH2]S(C)(=O)=O

| conformer | shape | ΔE (kJ/mol) |
| --- | --- | --- |
| 1 | C1-C2-C4-C5 177°; C2-C4-C5-O6 -76°; C4-C5-O6-Si7 83°; C5-O6-Si7-S8 -90°; O6-Si7-S8-C9 126° | 0.0 |
| 2 | C1-C2-C4-C5 175°; C2-C4-C5-O6 71°; C4-C5-O6-Si7 -74°; C5-O6-Si7-S8 89°; O6-Si7-S8-C9 95° | 4.1 |
| 3 | C1-C2-C4-C5 -61°; C2-C4-C5-O6 -48°; C4-C5-O6-Si7 -103°; C5-O6-Si7-S8 63°; O6-Si7-S8-C9 64° | 10.2 |
| 4 | C1-C2-C4-C5 -169°; C2-C4-C5-O6 66°; C4-C5-O6-Si7 -130°; C5-O6-Si7-S8 -79°; O6-Si7-S8-C9 -65° | 12.1 |
| 5 | C1-C2-C4-C5 -170°; C2-C4-C5-O6 -179°; C4-C5-O6-Si7 -109°; C5-O6-Si7-S8 65°; O6-Si7-S8-C9 -173° | 16.7 |

### CC(=O)CO[SiH2]C(F)(F)F

| conformer | shape | ΔE (kJ/mol) |
| --- | --- | --- |
| 1 | C1-C2-C4-O5 -176°; C2-C4-O5-Si6 -39°; C4-O5-Si6-C7 -45°; O5-Si6-C7-F8 66° | 0.0 |
| 2 | C1-C2-C4-O5 9°; C2-C4-O5-Si6 172°; C4-O5-Si6-C7 71°; O5-Si6-C7-F8 -58° | 6.6 |
| 3 | C1-C2-C4-O5 -3°; C2-C4-O5-Si6 -163°; C4-O5-Si6-C7 -69°; O5-Si6-C7-F8 -61° | 6.7 |
| 4 | C1-C2-C4-O5 -178°; C2-C4-O5-Si6 -93°; C4-O5-Si6-C7 52°; O5-Si6-C7-F8 -168° | 10.1 |